Bond lengths and angles of Cc1ccc(Cc2ccccc2)o1 (computed, gas phase, atoms numbered as in the SMILES, hydrogens last):

bond: length (Å)
- C1-C2: 1.481
- C2:C3: 1.355
- C3:C4: 1.436
- C4:C5: 1.355
- C5-C6: 1.490
- C6-C7: 1.504
- C7:C8: 1.394
- C8:C9: 1.390
- C9:C10: 1.391
- C10:C11: 1.390
- C11:C12: 1.391
- C5:O13: 1.366
- O13:C2: 1.367
- C12:C7: 1.393

angle: value (degrees)
- C1-C2-C3: 133.8
- C1-C2-O13: 116.4
- C3-C2-O13: 109.8
- C2-C3-C4: 106.6
- C3-C4-C5: 106.2
- C4-C5-C6: 133.8
- C4-C5-O13: 110.1
- C6-C5-O13: 116.1
- C5-C6-C7: 111.6
- C6-C7-C8: 120.4
- C6-C7-C12: 120.7
- C8-C7-C12: 118.8
- C7-C8-C9: 120.7
- C8-C9-C10: 120.1